## Electron affinities of radicals, calculated (isolated molecules, 298.15 K, from a machine-learned potential, ±0.5 kcal/mol)

radical	anion	electron affinity (kcal/mol)
[CH2]C(=O)CC(=O)NCC	[CH2-]C(=O)CC(=O)NCC	57.5
CCNC(=O)[CH]C(C)=O	CCNC(=O)[CH-]C(C)=O	63.4
CC[N]C(=O)CC(C)=O	CC[N-]C(=O)CC(C)=O	70.1